# Conformers of COCCC(=O)OCC=O, calculated (isolated molecules, atoms numbered as in the SMILES, hydrogens last, from a machine-learned potential, ±0.4 kJ/mol)

conformer: shape | relative energy (kJ/mol)
- 1: C1-O2-C3-C4 173°; O2-C3-C4-C5 -64°; C3-C4-C5-O6 -46°; C4-C5-O7-C8 -180°; C5-O7-C8-C9 68° | 0.0
- 2: C1-O2-C3-C4 -179°; O2-C3-C4-C5 -178°; C3-C4-C5-O6 6°; C4-C5-O7-C8 175°; C5-O7-C8-C9 -74° | 2.0
- 3: C1-O2-C3-C4 -178°; O2-C3-C4-C5 61°; C3-C4-C5-O6 -136°; C4-C5-O7-C8 173°; C5-O7-C8-C9 -75° | 3.1
- 4: C1-O2-C3-C4 180°; O2-C3-C4-C5 -180°; C3-C4-C5-O6 90°; C4-C5-O7-C8 171°; C5-O7-C8-C9 -74° | 3.4
- 5: C1-O2-C3-C4 -179°; O2-C3-C4-C5 -179°; C3-C4-C5-O6 3°; C4-C5-O7-C8 178°; C5-O7-C8-C9 69° | 3.4